Conformers of CC(=O)C[Si@](C)(CC#N)[C@@H]1CCC[C@H]2CCN[C@H]21 (computed, isolated molecules, atoms numbered as in the SMILES, hydrogens last, ±0.004 eV)

conformer,shape,ΔE (eV)
1,C1-C2-C4-Si5 -96°; C2-C4-Si5-C6 -169°; C4-Si5-C7-C8 170°; C4-Si5-C10-C11 -136°; hydrogen bond N17-H···O3 2.30 Å,0.000
2,C1-C2-C4-Si5 -103°; C2-C4-Si5-C6 170°; C4-Si5-C7-C8 58°; C4-Si5-C10-C11 87°,0.025
3,C1-C2-C4-Si5 -161°; C2-C4-Si5-C6 -75°; C4-Si5-C7-C8 54°; C4-Si5-C10-C11 166°,0.031
4,C1-C2-C4-Si5 -100°; C2-C4-Si5-C6 54°; C4-Si5-C7-C8 -177°; C4-Si5-C10-C11 82°,0.047
5,C1-C2-C4-Si5 -111°; C2-C4-Si5-C6 165°; C4-Si5-C7-C8 61°; C4-Si5-C10-C11 -71°; Si5 on C10 equatorial; C15 on C14 axial; N17 on C18 equatorial,0.055